## Computed tautomers (gas phase, 298.15 K, ±0.3 to 0.6 kcal/mol)

tautomer A	tautomer B	ΔH (A to B) (kcal/mol)	ΔG (A to B) (kcal/mol)	B at equilibrium (%)
NCCOCC(=O)O	NCCOC=C(O)O	25.9	24.3	<1
NCCOC[N+](=O)[O-]	NCCOC=[N+]([O-])O	14.9	14.9	<1
NCOCC=O	NCOC=CO	3.9	4.8	<1
O=C(O)CCOCCc1ccccc1	OC(O)=CCOCCc1ccccc1	21.3	21.1	<1